**Electron affinities of radicals, computed (isolated molecules, 298.15 K, from a machine-learned potential, ±0.5 kcal/mol)**

radical: anion | electron affinity (kcal/mol)
CSC1C[C](S(C)(=O)=O)OC1=O: CSC1C[C-](S(C)(=O)=O)OC1=O | 54.1
CS[C]1CC(S(C)(=O)=O)OC1=O: CS[C-]1CC(S(C)(=O)=O)OC1=O | 54.9
[CH2]S(=O)(=O)C1CC(SC)C(=O)O1: [CH2-]S(=O)(=O)C1CC(SC)C(=O)O1 | 65.2